Calculated positions (nm), a relaxed molecule. Atoms in the order of the SMILES, hydrogens last

Fc1ccc(-c2ccno2)cc1

atom	x (nm)	y (nm)	z (nm)
F1	-0.1092	-0.2771	0.2960
C2	-0.0776	-0.1886	0.2003
C3	0.0532	-0.1443	0.1912
C4	0.0852	-0.0528	0.0921
C5	-0.0124	-0.0065	0.0036
C6	0.0229	0.0898	-0.1002
C7	0.1393	0.1514	-0.1350
C8	0.1022	0.2325	-0.2449
N9	-0.0247	0.2215	-0.2744
O10	-0.0758	0.1306	-0.1821
C11	-0.1434	-0.0531	0.0157
C12	-0.1767	-0.1448	0.1144
H13	0.1273	-0.1812	0.2604
H14	0.1869	-0.0172	0.0838
H15	0.2361	0.1409	-0.0901
H16	0.1634	0.2986	-0.3040
H17	-0.2192	-0.0176	-0.0526
H18	-0.2775	-0.1820	0.1253

Angles: F1–C2–C3 119°, F1–C2–C12 119°, C3–C2–C12 122°, C2–C3–C4 118°, C3–C4–C5 121°, C4–C5–C6 120°, C4–C5–C11 119°, C6–C5–C11 121°, C5–C6–C7 133°, C5–C6–O10 117°, C7–C6–O10 110°, C6–C7–C8 104°, C7–C8–N9 112°, C8–N9–O10 105°, C6–O10–N9 109°, C5–C11–C12 120°, C2–C12–C11 119°